Calculated tautomeric equilibria (gas phase, 298.15 K, ±1.7 kJ/mol)

tautomer A	tautomer B	ΔH (A to B) (kJ/mol)	ΔG (A to B) (kJ/mol)	B at equilibrium (%)
C=C(C)[SiH2]OC=C(N)O	C=C(C)[SiH2]OCC(N)=O	-100.1	-101.5	>99
C=C(C)[SiH2]OCC(=N)O	C=C(C)[SiH2]OCC(N)=O	-51.0	-53.7	>99
O=C1C=C(O)CC=N1	Oc1ccnc(O)c1	-86.0	-82.7	>99
O=C1C=CN=C(O)C1	Oc1ccnc(O)c1	-59.2	-55.7	>99
O=C1CC(O)=CC=N1	Oc1ccnc(O)c1	-90.2	-86.6	>99
O=C1CC=NC(=O)C1	Oc1ccnc(O)c1	-77.7	-72.7	>99
C=C(O)c1ccc(S(C)(=O)=O)nc1	CC(=O)c1ccc(S(C)(=O)=O)nc1	-46.0	-47.6	>99
CCCN=C(O)c1cccc(C(=O)O)c1	CCCNC(=O)c1cccc(C(=O)O)c1	-57.5	-58.3	>99
C=C(O)OC(NC(=O)c1ccccc1)[N+](=O)[O-]	CC(=O)OC(NC(=O)c1ccccc1)[N+](=O)[O-]	-110.1	-114.1	>99
CC(=O)OC(NC(=O)c1ccccc1)=[N+]([O-])O	CC(=O)OC(NC(=O)c1ccccc1)[N+](=O)[O-]	-70.1	-68.8	>99
CC(=O)OC(N=C(O)c1ccccc1)[N+](=O)[O-]	CC(=O)OC(NC(=O)c1ccccc1)[N+](=O)[O-]	-39.4	-41.3	>99
C=C(O)OC(NC(=O)c1ccccc1)=[N+]([O-])O	CC(=O)OC(NC(=O)c1ccccc1)[N+](=O)[O-]	-165.3	-168.5	>99
COCCOC(=O)OC=[N+]([O-])O	COCCOC(=O)OC[N+](=O)[O-]	-73.6	-71.6	>99
C#CC(C)CCC(=C)O	C#CC(C)CCC(C)=O	-50.6	-53.1	>99
C#CC(C)CC=C(C)O	C#CC(C)CCC(C)=O	-43.5	-46.2	>99
C#CCOC(O)=CF	C#CCOC(=O)CF	-107.6	-108.6	>99